# Electron affinities of radicals (computed, gas phase, 298.15 K, machine-learned potential, ±0.5 kcal/mol)

radical	anion	electron affinity (kcal/mol)
CC(O[O])C(F)(F)F	CC(O[O-])C(F)(F)F	42.3